Bond dissociation enthalpies (computed, isolated molecules, 298.15 K, some bonds left out, from a machine-learned potential, ±0.6 kcal/mol)

O=C1OCC(c2ccc(C(F)(F)F)cc2)C1[SiH3]

bond: radicals formed | bond dissociation enthalpy (kcal/mol)
C-Si: O=C1[CH]C(c2ccc(C(F)(F)F)cc2)CO1 + [SiH3] | 81.5
C-H: O=C1OC[C](c2ccc(C(F)(F)F)cc2)C1[SiH3] + hydrogen atom, [H] | 83.9
C-H: O=C1OCC(c2ccc(C(F)(F)F)cc2)[C]1[SiH3] + hydrogen atom, [H] | 92.0
Si-H: O=C1OCC(c2ccc(C(F)(F)F)cc2)C1[SiH2] + hydrogen atom, [H] | 93.0
C-H: O=C1O[CH]C(c2ccc(C(F)(F)F)cc2)C1[SiH3] + hydrogen atom, [H] | 96.9
C-C: O=C1OC[CH]C1[SiH3] + FC(F)(F)c1cc[c]cc1 | 99.5
C-C: O=C1OCC(c2cc[c]cc2)C1[SiH3] + F[C](F)F | 110.4
C-H: O=C1OCC(c2[c]cc(C(F)(F)F)cc2)C1[SiH3] + hydrogen atom, [H] | 112.5
C-H: O=C1OCC(c2c[c]c(C(F)(F)F)cc2)C1[SiH3] + hydrogen atom, [H] | 114.4
C-F: O=C1OCC(c2ccc([C](F)F)cc2)C1[SiH3] + fluorine atom, [F] | 118.9

O=C1OCC(c2ccc([N+](=O)[O-])cc2)C1CCl

C-C: O=C1[CH]C(c2ccc([N+](=O)[O-])cc2)CO1 + [CH2]Cl | 84.5
C-Cl: [CH2]C1C(=O)OCC1c1ccc([N+](=O)[O-])cc1 + chlorine atom, [Cl] | 84.8
C-H: O=C1OC[C](c2ccc([N+](=O)[O-])cc2)C1CCl + hydrogen atom, [H] | 86.4
C-H: O=C1OCC(c2ccc([N+](=O)[O-])cc2)[C]1CCl + hydrogen atom, [H] | 92.6
C-H: O=C1O[CH]C(c2ccc([N+](=O)[O-])cc2)C1CCl + hydrogen atom, [H] | 97.2
C-H: O=C1OCC(c2ccc([N+](=O)[O-])cc2)C1[CH]Cl + hydrogen atom, [H] | 98.7
C-C: O=C1OC[CH]C1CCl + O=[N+]([O-])c1cc[c]cc1 | 102.4
C-H: O=C1OCC(c2[c]cc([N+](=O)[O-])cc2)C1CCl + hydrogen atom, [H] | 112.8
C-H: O=C1OCC(c2c[c]c([N+](=O)[O-])cc2)C1CCl + hydrogen atom, [H] | 115.7